Isomers (calculated, isolated molecules, 298.15 K)

C5H4BrN3O (±1.9 kJ/mol):

isomer: ΔH relative to the lowest isomer listed (kJ/mol)
- NC(=O)c1nccc(Br)n1: 0.0
- NC(=O)c1ncc(Br)cn1: 9.7

C8H7N5O3 (±1.1 kJ/mol):

- C#C/C=C/n1nnc(/C(=C\OC)[N+](=O)[O-])n1: 0.0
- C#C/C=C/n1nnc(/C(=C/OC)[N+](=O)[O-])n1: 7.5
- C#C/C=C\n1nnc(/C(=C\OC)[N+](=O)[O-])n1: 9.8
- C#C/C=C\n1nnc(/C(=C/OC)[N+](=O)[O-])n1: 16.6

C8H12O2S (±0.9 kJ/mol):

- CS[C@H]1C[C@H](C2CC2)OC1=O: 0.0
- CS[C@H]1C[C@@H](C2CC2)OC1=O: 5.6

C5H12N2 (±0.7 kJ/mol):

- CC(C)(C)/C=N/N: 0.0
- CC(C)(C)/C=N\N: 19.1

C11H15NO2Si (±1 kJ/mol):

- C[Si](C)(C)/C=C/c1ccc([N+](=O)[O-])cc1: 0.0
- C[Si](C)(C)/C=C\c1ccc([N+](=O)[O-])cc1: 13.9

C10H20S (±2 kJ/mol):

- CC(C)(C)[C@H]1CCC[C@@H](S)C1: 0.0
- CC(C)(C)[C@@H]1CC[C@@H](S)CC1: 0.2
- CC(C)(C)C[C@H]1CCCSC1: 11.1
- CS[C@@H]1CC[C@@H](C(C)C)CC1: 13.9
- CS[C@H]1CCCC[C@@H]1C(C)C: 17.1
- C[C@H]1CCS[C@]1(C)C(C)(C)C: 17.7
- CS[C@H]1CCC[C@@H]1C(C)(C)C: 24.7
- CC(C)(C)[C@]1(C)CCCCS1: 28.0
- CC(C)(C)[C@H]1CCCCCS1: 29.0
- CC(C)(C)[C@H]1CCCCSC1: 41.7
- CC(C)[C@H]1CCCCCCS1: 54.2
- CC(C)(C)CSCC1CCC1: 107.0